Computed enthalpies of isomers (gas phase, 298.15 K, ±0.8 kJ/mol):

C7H11NO2

isomer: relative enthalpy (kJ/mol)
- C=CC/C=N\CCC(=O)O: 11.2
- C=CC/C=N/CCC(=O)O: 0.0

C7H13F2N

- CCCN(C)/C=C\C(F)F: 21.0
- CCCN(C)/C=C/C(F)F: 0.0

C5H12O3S2

- CO[C@](O)(C[S@@](C)=O)SC: 2.9
- CO[C@](O)(C[S@](C)=O)SC: 0.0

C8H13ClO2

- C=CO[C@H](/C=C\CCO)CCl: 1.3
- C=CO[C@H](/C=C/CCO)CCl: 0.0

C6H13OPS

- CP(C)/C=C/C[S@](C)=O: 2.4
- CP(C)/C=C\C[S@](C)=O: 0.0

C8H8N8O3

- O=C(Nc1cnc(/C=N\O)c(O)c1)Nc1nn[nH]n1: 21.1
- O=C(Nc1cnc(/C=N/O)c(O)c1)Nc1nn[nH]n1: 0.0